**Calculated electron affinities of radicals (isolated molecules, 298.15 K, machine-learned potential, ±2 kJ/mol)**

radical: anion | electron affinity (kJ/mol)
[CH2]S(=O)(=O)N(N)C(=O)O: [CH2-]S(=O)(=O)N(N)C(=O)O | 297.1
CS(=O)(=O)N(N)C([O])=O: CS(=O)(=O)N(N)C(=O)[O-] | 422.4